Geometry and vibrations, calculated (isolated molecules, Å, at the energy minimum):

COc1ccc(-c2ccn[nH]2)cc1, C10H10N2O

Vibrational wavenumbers, cm⁻¹: 52, 61, 108, 112, 206, 250, 272, 302, 385, 421, 429, 496, 525, 542, 619, 644, 674, 700, 737, 798, 813, 825, 851, 894, 934, 949, 972, 980, 1030, 1057, 1079, 1113, 1129, 1136, 1183, 1198, 1214, 1265, 1283, 1305, 1332, 1337, 1370, 1436, 1458, 1480, 1498, 1507, 1518, 1547, 1612, 1629, 1671, 3022, 3091, 3161, 3176, 3190, 3209, 3222, 3253, 3272, 3679
Zero-point energy: 116.1 kcal/mol
Entropy at 298.15 K (vibrations below 60 cm^-1 counted as 60): 431.5 J/(mol K)
Rotational constants (GHz): 3.176, 0.366, 0.333

23
C10H10N2O
C 0.0534 -1.2024 -4.0941
O -0.3516 -0.0198 -3.4314
C -0.2232 0.0020 -2.0803
C -0.6133 1.1875 -1.4518
C -0.5145 1.3115 -0.0800
C -0.0328 0.2570 0.7064
C 0.0703 0.4073 2.1565
C -0.6593 1.1550 3.0618
C -0.0753 0.8802 4.3123
N 0.9432 0.0330 4.2087
N 1.0042 -0.2429 2.8939
C 0.3414 -0.9215 0.0678
C 0.2573 -1.0570 -1.3168
H -0.1134 -1.0251 -5.1509
H 1.1111 -1.4075 -3.9210
H -0.5406 -2.0587 -3.7707
H -0.9802 1.9999 -2.0622
H -0.7994 2.2403 0.3947
H -1.5073 1.7799 2.8471
H -0.3532 1.2573 5.2812
H 1.7495 -0.8204 2.5520
H 0.6814 -1.7675 0.6509
H 0.5524 -1.9882 -1.7741

CC(=O)CC(=S)c1ccc(N)cc1, C10H11NOS

Vibrational wavenumbers, cm⁻¹: 29, 45, 73, 90, 133, 148, 193, 278, 288, 352, 366, 373, 416, 429, 436, 478, 509, 534, 548, 621, 647, 708, 746, 799, 830, 843, 852, 876, 953, 980, 996, 1021, 1027, 1074, 1083, 1150, 1158, 1205, 1207, 1249, 1284, 1322, 1330, 1355, 1372, 1399, 1468, 1470, 1477, 1484, 1555, 1616, 1647, 1670, 1768, 3045, 3064, 3116, 3125, 3167, 3176, 3179, 3202, 3211, 3588, 3699
Zero-point energy: 119.4 kcal/mol
Entropy at 298.15 K (vibrations below 60 cm^-1 counted as 60): 471.7 J/(mol K)
Rotational constants (GHz): 1.081, 0.463, 0.354

24
C10H11NOS
C -0.9202 -2.2945 2.2722
C -1.0074 -0.8057 2.4584
O -0.3791 -0.2207 3.3118
C -1.9480 -0.0461 1.5256
C -1.7263 -0.3664 0.0648
S -2.8174 -1.2999 -0.7262
C -0.5094 0.1627 -0.5532
C 0.4190 0.9146 0.1852
C 1.5750 1.4030 -0.3981
C 1.8440 1.1654 -1.7486
N 3.0180 1.6076 -2.3236
C 0.9223 0.4176 -2.4970
C -0.2241 -0.0705 -1.9095
H -0.3893 -2.7362 3.1092
H -1.9132 -2.7290 2.1655
H -0.3831 -2.5045 1.3456
H -1.8212 1.0166 1.7253
H -2.9659 -0.3374 1.7827
H 0.2534 1.1202 1.2327
H 2.2784 1.9716 0.1959
H 3.4830 2.3670 -1.8588
H 3.0204 1.6887 -3.3248
H 1.1203 0.2218 -3.5429
H -0.9291 -0.6459 -2.4924

C=C(/C=N/O)CN(C)c1cc(F)nc(C(=C)C(=O)O)n1, C12H13FN4O3

Vibrational wavenumbers, cm⁻¹: 20, 21, 36, 47, 64, 94, 117, 127, 140, 153, 159, 181, 212, 243, 248, 295, 328, 332, 346, 383, 391, 414, 422, 459, 476, 504, 545, 564, 585, 625, 649, 677, 700, 705, 722, 733, 814, 821, 829, 845, 865, 880, 920, 926, 959, 986, 998, 1009, 1010, 1014, 1021, 1071, 1149, 1158, 1192, 1224, 1271, 1274, 1290, 1303, 1315, 1338, 1401, 1406, 1426, 1442, 1460, 1466, 1470, 1473, 1500, 1514, 1522, 1559, 1620, 1643, 1655, 1666, 1694, 1816, 3025, 3072, 3088, 3114, 3134, 3154, 3157, 3172, 3248, 3256, 3278, 3315, 3839
Zero-point energy: 156.9 kcal/mol
Entropy at 298.15 K (vibrations below 60 cm^-1 counted as 60): 595.0 J/(mol K)
Rotational constants (GHz): 0.427, 0.250, 0.168

33
C12H13FN4O3
C 0.3547 -0.8062 2.3555
C -0.7832 -1.1433 1.7388
C -2.0499 -1.0798 2.4564
N -3.1212 -1.4457 1.8621
O -4.2202 -1.3171 2.7080
C -0.8512 -1.5819 0.2969
N 0.4397 -1.6752 -0.3567
C 1.1307 -2.9490 -0.3756
C 1.0064 -0.5937 -0.9276
C 2.2056 -0.6656 -1.6539
C 2.6401 0.5338 -2.1718
F 3.7646 0.5350 -2.8771
N 2.0522 1.6987 -2.0409
C 0.9182 1.6750 -1.3314
C 0.2112 2.9669 -1.1455
C 0.6263 4.0533 -1.8080
C -0.9797 3.1420 -0.2231
O -1.5079 4.2139 -0.0867
O -1.4073 2.0668 0.4364
N 0.3789 0.5908 -0.7773
H 0.3485 -0.4856 3.3874
H 1.3047 -0.8324 1.8422
H -2.0732 -0.7205 3.4817
H -4.9537 -1.5780 2.1467
H -1.4919 -0.8965 -0.2558
H -1.3302 -2.5585 0.2391
H 2.1514 -2.8455 -0.0060
H 1.1624 -3.3749 -1.3804
H 0.6031 -3.6358 0.2785
H 2.7534 -1.5754 -1.8259
H 0.1031 4.9863 -1.6637
H 1.4715 3.9984 -2.4761
H -0.8574 1.2996 0.1539